Isomers (calculated, gas phase, 298.15 K)

C15H26N6O2 (±0.3 kcal/mol):

| isomer | enthalpy above the lowest of these (kcal/mol) |
| --- | --- |
| CC(C)(C)[C@@H]1[C@@H]2CCCN(CO)[C@]21C(=O)Nc1cnc(NN)[nH]1 | 35.4 |
| CC(C)(C)[C@@H]1[C@H]2CCCN(CO)[C@@]21C(=O)Nc1cnc(NN)[nH]1 | 28.2 |
| CC(C)(C)[C@@H]1[C@@H]2CCCN(CO)[C@@]21C(=O)Nc1cnc(NN)[nH]1 | 5.0 |
| CC(C)(C)[C@@H]1[C@H]2CCCN(CO)[C@]21C(=O)Nc1cnc(NN)[nH]1 | 0.0 |

C4H7N3O (±0.4 kcal/mol):

| isomer | enthalpy above the lowest of these (kcal/mol) |
| --- | --- |
| CN(C)c1conn1 | 60.7 |
| CN(C)c1cnno1 | 55.9 |
| COCn1ccnn1 | 44.9 |
| ONCc1cnc[nH]1 | 44.5 |
| OCCc1cnn[nH]1 | 31.6 |
| Nc1cc(CO)n[nH]1 | 22.2 |
| OCCc1nc[nH]n1 | 13.1 |
| N#C[C@@H](N)CC(N)=O | 0.0 |

C13H16O2 (±0.2 kcal/mol):

| isomer | enthalpy above the lowest of these (kcal/mol) |
| --- | --- |
| CC(C)/C=C\C(=O)COc1ccccc1 | 1.8 |
| CC(C)/C=C/C(=O)COc1ccccc1 | 0.0 |

C4H8O7P2 (±0.6 kcal/mol):

| isomer | enthalpy above the lowest of these (kcal/mol) |
| --- | --- |
| C#CCCO[P@@](=O)(O)OP(=O)(O)O | 3.1 |
| CC#CCO[P@@](=O)(O)OP(=O)(O)O | 0.0 |